Geometry, calculated (gas phase, Å, at the energy minimum)

28
C13H13NO
N 1.602 -3.676 -4.819
C -1.836 1.347 2.346
C 0.544 0.722 0.943
C 2.055 0.087 -0.986
H -0.676 0.907 -0.819
H 0.823 -0.250 -3.926
C -1.819 1.259 0.955
H 3.049 -0.191 -1.318
H -3.134 1.211 4.054
C -0.641 1.118 3.028
H -0.623 1.177 4.109
C -3.092 1.708 3.086
C -0.656 0.956 0.258
O 1.113 0.151 -1.972
H 0.090 -3.570 -1.652
C 1.313 -2.997 -3.926
H -2.734 1.433 0.403
H 1.439 0.638 2.892
C 0.359 -2.530 -1.759
C 1.808 0.374 0.296
H 2.450 -0.616 -3.349
H 2.673 0.319 0.944
C 1.388 -0.660 -3.090
H -3.141 2.783 3.265
H -3.976 1.426 2.518
H 0.115 -1.843 -0.963
C 0.983 -2.097 -2.857
C 0.524 0.814 2.340
SMILES: C=C(C#N)CO/C=C\c1ccc(C)cc1